## Geometry and vibrations of Cc1nc(CCO)nnc1C(C)(C)C, C10H17N3O, calculated (isolated molecules, Å, at the energy minimum)

31
C10H17N3O
H -1.636 -1.046 -3.693
H -0.001 1.939 -2.422
O 1.760 0.581 4.065
H 1.631 -1.217 4.963
H 0.912 0.541 -2.996
N 0.907 0.246 1.364
H 0.150 -0.725 4.141
C -2.299 0.595 -1.669
H -0.188 -1.783 -2.990
C 1.244 -0.734 4.068
H -0.645 2.484 -0.404
H 2.745 -1.438 2.721
C -0.206 -0.315 -0.647
N 0.488 -2.004 0.782
H 0.355 2.605 1.054
H -2.812 0.801 -2.609
C -0.919 -0.009 -1.963
C 0.264 2.141 0.076
H -2.904 -0.109 -1.098
C 0.308 0.652 0.255
H 1.108 2.465 -0.532
N -0.104 -1.605 -0.343
C 1.664 -1.536 2.842
H -2.244 1.526 -1.109
C -0.090 0.940 -2.838
H 1.434 -2.592 2.976
C 0.987 -1.076 1.587
H -0.571 1.032 -3.812
H 1.540 0.949 3.200
C -1.134 -1.297 -2.758
H -1.744 -2.010 -2.211

Harmonic vibrations (cm^-1): 22, 53, 62, 121, 152, 161, 183, 217, 232, 246, 256, 278, 309, 310, 355, 374, 384, 423, 465, 491, 528, 542, 580, 584, 647, 696, 731, 821, 848, 886, 936, 950, 955, 967, 994, 1023, 1042, 1049, 1062, 1078, 1097, 1106, 1152, 1200, 1226, 1244, 1246, 1273, 1288, 1354, 1384, 1394, 1402, 1405, 1418, 1434, 1442, 1462, 1472, 1480, 1486, 1491, 1492, 1496, 1510, 1517, 1521, 1529, 1558, 1580, 2999, 3038, 3040, 3045, 3050, 3058, 3104, 3109, 3112, 3119, 3120, 3126, 3135, 3144, 3149, 3178, 3740
Zero-point energy: 167.2 kcal/mol
Entropy at 298.15 K (vibrations below 60 cm^-1 counted as 60): 500.7 J/(mol K)
Rotational constants (GHz): 1.468, 0.397, 0.342